**Reaction enthalpies from bond strengths (calculated, isolated molecules, 298.15 K, bond dissociation enthalpies in kJ/mol, ±2 kJ/mol)**

C=CCCC(CN)CS + C -> CCCC(CN)CS + C=C; broken C-C in C=CCCC(CN)CS 413.4, C-H in C 438.0; formed C-C in CCCC(CN)CS 366.5, C-H in C=C 462.1; ΔH 851.4 - 828.6 = 22.8 kJ/mol

CNc1cncc(F)c1 + [H][H] -> CN + Fc1cccnc1; broken N-C in CNc1cncc(F)c1 424.2, H-H in [H][H] 435.4; formed N-H in CN 416.3, C-H in Fc1cccnc1 473.4; ΔH 859.6 - 889.7 = -30.1 kJ/mol